## Reaction enthalpies from bond strengths (computed, isolated molecules, 298.15 K, bond dissociation enthalpies in kJ/mol, machine-learned potential, ±2 kJ/mol)

NCOC(=O)NCC1CC1 + hydrogen chloride, Cl -> chlorocyclopropane, ClC1CC1 + CNC(=O)OCN: ΔH 40.0 kJ/mol
  broken: C-C in NCOC(=O)NCC1CC1 380.6, Cl-H in hydrogen chloride, Cl 431.1
  formed: C-Cl in chlorocyclopropane, ClC1CC1 383.8, C-H in CNC(=O)OCN 387.9